# Deprotonation enthalpies of CSN1CCC(C#N)CC1 (calculated, isolated molecules, 298.15 K, from a machine-learned potential, ±0.5 kcal/mol)

ion formed,atom,deprotonation enthalpy (kcal/mol)
CSN1CC[C-](C#N)CC1,C,369.7